**Computed vibrations of CC(C)(C)/C(=C/OC(F)(F)F)c1ccnc(O)c1, C12H14F3NO2 (gas phase, harmonic)**

Frequencies (harmonic, cm-1): 8, 23, 40, 50, 63, 103, 125, 200, 215, 225, 242, 259, 280, 288, 315, 331, 336, 390, 398, 433, 451, 456, 459, 498, 529, 552, 573, 626, 642, 663, 671, 684, 755, 769, 816, 840, 847, 891, 901, 942, 947, 957, 964, 984, 1009, 1046, 1051, 1062, 1121, 1140, 1189, 1202, 1224, 1245, 1259, 1264, 1276, 1307, 1324, 1329, 1353, 1396, 1400, 1415, 1429, 1482, 1487, 1495, 1499, 1510, 1514, 1526, 1530, 1607, 1666, 1724, 3030, 3030, 3034, 3106, 3107, 3110, 3114, 3118, 3122, 3184, 3210, 3214, 3244, 3790
Zero-point energy: 156.2 kcal/mol
Entropy at 298.15 K (vibrations below 60 cm^-1 counted as 60): 557.4 J/(mol K)
Rotational constants (GHz): 0.471, 0.302, 0.223